Electron affinities of radicals (computed, isolated molecules, 298.15 K, from a machine-learned potential, ±0.5 kcal/mol)

radical                     anion                        electron affinity (kcal/mol)
[CH2]C(=O)COC(=O)C(O)C1CC1  [CH2-]C(=O)COC(=O)C(O)C1CC1  53.8
CC(=O)[CH]OC(=O)C(O)C1CC1   CC(=O)[CH-]OC(=O)C(O)C1CC1   53.8
CC(=O)COC(=O)[C](O)C1CC1    CC(=O)COC(=O)[C-](O)C1CC1    34.2
CC(=O)COC(=O)C([O])C1CC1    CC(=O)COC(=O)C([O-])C1CC1    65.8
CC(=O)[CH]OC(=O)C(O)Cl      CC(=O)[CH-]OC(=O)C(O)Cl      54.0
CC(=O)COC(=O)[C](O)Cl       CC(=O)COC(=O)[C-](O)Cl       45.8